**Reaction enthalpies from bond strengths, calculated (isolated molecules, 298.15 K, bond dissociation enthalpies in kcal/mol, ±0.5 kcal/mol)**

CNC(=O)NCC(C)(C)C + O -> CNO + CC(C)(C)CNC=O; broken N-C in CNC(=O)NCC(C)(C)C 93.0, O-H in O 118.6; formed N-O in CNO 63.0, C-H in CC(C)(C)CNC=O 94.0; ΔH 211.6 - 157.0 = 54.6 kcal/mol

CNC(=O)NCCN + OO -> O + NCCNC(=O)NCO; broken H-C in CNC(=O)NCCN 93.7, O-O in OO 50.1; formed H-O in O 118.6, C-O in NCCNC(=O)NCO 94.6; ΔH 143.8 - 213.2 = -69.4 kcal/mol